**Conformers of NS(=O)(=O)[C@@H]1CCC[C@H]2SCOC[C@@H]2CC1, computed (isolated molecules, atoms numbered as in the SMILES, hydrogens last, from a machine-learned potential, ±0.1 kcal/mol)**

| conformer | shape | ΔE (kcal/mol) |
| --- | --- | --- |
| 1 | H17-N1-S2-O3 127°; N1-S2-C5-C6 -61°; C8 on C9 equatorial; C15 on C14 equatorial | 0.00 |
| 2 | H17-N1-S2-O3 5°; N1-S2-C5-C6 66°; C8 on C9 equatorial; C15 on C14 equatorial | 0.06 |
| 3 | H17-N1-S2-O3 124°; N1-S2-C5-C6 -174°; C8 on C9 equatorial; C15 on C14 equatorial | 0.16 |
| 4 | H17-N1-S2-O3 3°; N1-S2-C5-C6 -63°; C8 on C9 equatorial; C15 on C14 equatorial | 0.35 |
| 5 | H17-N1-S2-O3 2°; N1-S2-C5-C6 -173°; C8 on C9 equatorial; C15 on C14 equatorial | 0.44 |